Bond dissociation enthalpy by substituent (computed, isolated molecules, 298.15 K, from a machine-learned potential, ±0.5 kcal/mol)

substituent,molecule,product,bond dissociation enthalpy (kcal/mol)
chloro,COC(O)(Cl)CC=O,[CH2]OC(O)(Cl)CC=O + [H],99.7
hydroxy,COC(O)(O)CC=O,[CH2]OC(O)(O)CC=O + [H],99.7
phenoxy,COC(O)(CC=O)Oc1ccccc1,[CH2]OC(O)(CC=O)Oc1ccccc1 + [H],98.9
4-cyanophenyl,COC(O)(CC=O)c1ccc(C#N)cc1,[CH2]OC(O)(CC=O)c1ccc(C#N)cc1 + [H],97.6
dimethylphosphino,COC(O)(CC=O)P(C)C,[CH2]OC(O)(CC=O)P(C)C + [H],95.6
difluoromethyl,COC(O)(CC=O)C(F)F,[CH2]OC(O)(CC=O)C(F)F + [H],97.9
H,COC(O)CC=O,[CH2]OC(O)CC=O + [H],97.2

substituent,molecule,product,bond dissociation enthalpy (kcal/mol)
cyclopropyl,O=CN1CCC(C2CC2)C1,O=CN1[CH]C(C2CC2)CC1 + [H],91.4
tert-butyl,CC(C)(C)C1CCN(C=O)C1,CC(C)(C)C1[CH]N(C=O)CC1 + [H],90.9
acetyl,CC(=O)C1CCN(C=O)C1,CC(=O)C1[CH]N(C=O)CC1 + [H],90.1
methoxycarbonyl,COC(=O)C1CCN(C=O)C1,COC(=O)C1[CH]N(C=O)CC1 + [H],90.9
acetamido,CC(=O)NC1CCN(C=O)C1,CC(=O)NC1[CH]N(C=O)CC1 + [H],91.9
formyl,O=CC1CCN(C=O)C1,O=CC1[CH]N(C=O)CC1 + [H],90.6
fluoro,O=CN1CCC(F)C1,O=CN1[CH]C(F)CC1 + [H],90.4
carbamoyl,NC(=O)C1CCN(C=O)C1,NC(=O)C1[CH]N(C=O)CC1 + [H],90.3
bromo,O=CN1CCC(Br)C1,O=CN1[CH]C(Br)CC1 + [H],86.8
ethyl,CCC1CCN(C=O)C1,CCC1[CH]N(C=O)CC1 + [H],91.7
cyano,N#CC1CCN(C=O)C1,N#CC1[CH]N(C=O)CC1 + [H],92.2
nitro,O=CN1CCC([N+](=O)[O-])C1,O=CN1[CH]C([N+](=O)[O-])CC1 + [H],89.1
hydroxy,O=CN1CCC(O)C1,O=CN1[CH]C(O)CC1 + [H],91.1
methylthio,CSC1CCN(C=O)C1,CSC1[CH]N(C=O)CC1 + [H],89.7
hydroxymethyl,O=CN1CCC(CO)C1,O=CN1[CH]C(CO)CC1 + [H],91.3
amino,NC1CCN(C=O)C1,NC1[CH]N(C=O)CC1 + [H],92.0
dimethylamino,CN(C)C1CCN(C=O)C1,CN(C)C1[CH]N(C=O)CC1 + [H],91.8
acetoxy,CC(=O)OC1CCN(C=O)C1,CC(=O)OC1[CH]N(C=O)CC1 + [H],90.4
vinyl,C=CC1CCN(C=O)C1,C=CC1[CH]N(C=O)CC1 + [H],91.6
methyl,CC1CCN(C=O)C1,CC1[CH]N(C=O)CC1 + [H],91.7

substituent,molecule,product,bond dissociation enthalpy (kcal/mol)
acetyl,CC(=O)CC(=O)Nc1cccc(CN)c1,CC(=O)CC(=O)Nc1cc[c]c(CN)c1 + [H],113.1
methoxycarbonyl,COC(=O)CC(=O)Nc1cccc(CN)c1,COC(=O)CC(=O)Nc1cc[c]c(CN)c1 + [H],113.2
carboxy,NCc1cccc(NC(=O)CC(=O)O)c1,NCc1[c]ccc(NC(=O)CC(=O)O)c1 + [H],113.2
ethyl,CCCC(=O)Nc1cccc(CN)c1,CCCC(=O)Nc1cc[c]c(CN)c1 + [H],113.2
acetoxy,CC(=O)OCC(=O)Nc1cccc(CN)c1,CC(=O)OCC(=O)Nc1cc[c]c(CN)c1 + [H],113.3
tert-butyl,CC(C)(C)CC(=O)Nc1cccc(CN)c1,CC(C)(C)CC(=O)Nc1cc[c]c(CN)c1 + [H],113.3
cyano,N#CCC(=O)Nc1cccc(CN)c1,N#CCC(=O)Nc1cc[c]c(CN)c1 + [H],113.3
phenyl,NCc1cccc(NC(=O)Cc2ccccc2)c1,NCc1[c]ccc(NC(=O)Cc2ccccc2)c1 + [H],113.1
vinyl,C=CCC(=O)Nc1cccc(CN)c1,C=CCC(=O)Nc1cc[c]c(CN)c1 + [H],113.2
carbamoyl,NCc1cccc(NC(=O)CC(N)=O)c1,NCc1[c]ccc(NC(=O)CC(N)=O)c1 + [H],113.0
hydroxy,NCc1cccc(NC(=O)CO)c1,NCc1[c]ccc(NC(=O)CO)c1 + [H],113.4
ethynyl,C#CCC(=O)Nc1cccc(CN)c1,C#CCC(=O)Nc1cc[c]c(CN)c1 + [H],113.2
mercapto,NCc1cccc(NC(=O)CS)c1,NCc1[c]ccc(NC(=O)CS)c1 + [H],113.2
methyl,CCC(=O)Nc1cccc(CN)c1,CCC(=O)Nc1cc[c]c(CN)c1 + [H],113.3
methoxy,COCC(=O)Nc1cccc(CN)c1,COCC(=O)Nc1cc[c]c(CN)c1 + [H],113.2
fluoro,NCc1cccc(NC(=O)CF)c1,NCc1[c]ccc(NC(=O)CF)c1 + [H],113.3
formyl,NCc1cccc(NC(=O)CC=O)c1,NCc1[c]ccc(NC(=O)CC=O)c1 + [H],113.2
amino,NCC(=O)Nc1cccc(CN)c1,NCC(=O)Nc1cc[c]c(CN)c1 + [H],113.2
trifluoromethyl,NCc1cccc(NC(=O)CC(F)(F)F)c1,NCc1[c]ccc(NC(=O)CC(F)(F)F)c1 + [H],113.3
hydroxymethyl,NCc1cccc(NC(=O)CCO)c1,NCc1[c]ccc(NC(=O)CCO)c1 + [H],113.3